Calculated enthalpies of homolysis (gas phase, 298.15 K, machine-learned potential, ±2 kJ/mol)

**CC(=O)c1ccc2cc(O)oc2c1**

bond: radicals formed; enthalpy of homolysis (kJ/mol)
- O-H: CC(=O)c1ccc2cc([O])oc2c1 + [H]; 291.1
- C-C: [CH3] + O=[C]c1ccc2cc(O)oc2c1; 355.1
- C-H: [CH2]C(=O)c1ccc2cc(O)oc2c1 + [H]; 405.2
- C-C: C[C]=O + Oc1cc2cc[c]cc2o1; 416.5
- C-H: CC(=O)c1[c]cc2cc(O)oc2c1 + [H]; 469.7
- C-H: CC(=O)c1c[c]c2cc(O)oc2c1 + [H]; 476.2
- C-H: CC(=O)c1[c]c2oc(O)cc2cc1 + [H]; 478.9
- C-O: CC(=O)c1ccc2c[c]oc2c1 + [OH]; 503.2
- C-H: CC(=O)c1ccc2[c]c(O)oc2c1 + [H]; 510.7

**CC(=O)c1ccc2cc(S)oc2c1**

- S-H: CC(=O)c1ccc2cc([S])oc2c1 + [H]; 309.3
- C-C: [CH3] + O=[C]c1ccc2cc(S)oc2c1; 355.2
- C-S: CC(=O)c1ccc2c[c]oc2c1 + [SH]; 395.6
- C-H: [CH2]C(=O)c1ccc2cc(S)oc2c1 + [H]; 404.8
- C-C: C[C]=O + Sc1cc2cc[c]cc2o1; 412.3
- C-H: CC(=O)c1[c]cc2cc(S)oc2c1 + [H]; 470.3
- C-H: CC(=O)c1c[c]c2cc(S)oc2c1 + [H]; 475.4
- C-H: CC(=O)c1[c]c2oc(S)cc2cc1 + [H]; 478.2
- C-H: CC(=O)c1ccc2[c]c(S)oc2c1 + [H]; 505.5

**CC(=O)c1ccc2cc([N+](=O)[O-])oc2c1**

- C-N: CC(=O)c1ccc2c[c]oc2c1 + O=[N+][O-]; 308.6
- C-C: [CH3] + O=[C]c1ccc2cc([N+](=O)[O-])oc2c1; 358.2
- C-H: [CH2]C(=O)c1ccc2cc([N+](=O)[O-])oc2c1 + [H]; 404.8
- C-C: C[C]=O + O=[N+]([O-])c1cc2cc[c]cc2o1; 409.9
- C-H: CC(=O)c1[c]cc2cc([N+](=O)[O-])oc2c1 + [H]; 472.2
- C-H: CC(=O)c1c[c]c2cc([N+](=O)[O-])oc2c1 + [H]; 477.4
- C-H: CC(=O)c1[c]c2oc([N+](=O)[O-])cc2cc1 + [H]; 480.6
- C-H: CC(=O)c1ccc2[c]c([N+](=O)[O-])oc2c1 + [H]; 511.8

**CC(=O)c1ccc2ccoc2c1**

- C-C: [CH3] + O=[C]c1ccc2ccoc2c1; 354.7
- C-H: [CH2]C(=O)c1ccc2ccoc2c1 + [H]; 404.9
- C-C: C[C]=O + [c]1ccc2ccoc2c1; 412.5
- C-H: CC(=O)c1[c]cc2ccoc2c1 + [H]; 470.2
- C-H: CC(=O)c1c[c]c2ccoc2c1 + [H]; 474.6
- C-H: CC(=O)c1[c]c2occc2cc1 + [H]; 477.5
- C-H: CC(=O)c1ccc2c[c]oc2c1 + [H]; 500.0
- C-H: CC(=O)c1ccc2[c]coc2c1 + [H]; 503.6

**CC(C)(C)c1cc2ccc(Br)cc2o1**

- C-C: [CH3] + C[C](C)c1cc2ccc(Br)cc2o1; 304.3
- C-Br: CC(C)(C)c1cc2cc[c]cc2o1 + [Br]; 343.9
- C-H: [CH2]C(C)(C)c1cc2ccc(Br)cc2o1 + [H]; 430.6
- C-C: C[C](C)C + Brc1ccc2c[c]oc2c1; 463.2
- C-H: CC(C)(C)c1cc2[c]cc(Br)cc2o1 + [H]; 474.6
- C-H: CC(C)(C)c1cc2c[c]c(Br)cc2o1 + [H]; 478.5
- C-H: CC(C)(C)c1cc2ccc(Br)[c]c2o1 + [H]; 485.8
- C-H: CC(C)(C)c1[c]c2ccc(Br)cc2o1 + [H]; 502.1

**CC(C)(C)c1cc2ccc(C(=O)O)cc2o1**

- C-C: [CH3] + C[C](C)c1cc2ccc(C(=O)O)cc2o1; 303.7
- C-H: [CH2]C(C)(C)c1cc2ccc(C(=O)O)cc2o1 + [H]; 430.5
- C-C: CC(C)(C)c1cc2cc[c]cc2o1 + O=[C]O; 451.8
- O-H: CC(C)(C)c1cc2ccc(C([O])=O)cc2o1 + [H]; 456.4
- C-O: CC(C)(C)c1cc2ccc([C]=O)cc2o1 + [OH]; 457.1
- C-C: C[C](C)C + O=C(O)c1ccc2c[c]oc2c1; 463.0
- C-H: CC(C)(C)c1cc2[c]cc(C(=O)O)cc2o1 + [H]; 475.7
- C-H: CC(C)(C)c1cc2c[c]c(C(=O)O)cc2o1 + [H]; 478.0
- C-H: CC(C)(C)c1cc2ccc(C(=O)O)[c]c2o1 + [H]; 485.5
- C-H: CC(C)(C)c1[c]c2ccc(C(=O)O)cc2o1 + [H]; 502.3

**CC(C)(C)c1cc2ccc(C3CC3)cc2o1**

- C-C: [CH3] + C[C](C)c1cc2ccc(C3CC3)cc2o1; 303.6
- C-H: CC(C)(C)c1cc2ccc([C]3CC3)cc2o1 + [H]; 404.6
- C-H: [CH2]C(C)(C)c1cc2ccc(C3CC3)cc2o1 + [H]; 431.1
- C-H: CC(C)(C)c1cc2ccc(C3[CH]C3)cc2o1 + [H]; 452.1
- C-C: C[C](C)C + [c]1cc2ccc(C3CC3)cc2o1; 460.7
- C-H: CC(C)(C)c1cc2c[c]c(C3CC3)cc2o1 + [H]; 470.8
- C-C: CC(C)(C)c1cc2cc[c]cc2o1 + [CH]1CC1; 471.0
- C-H: CC(C)(C)c1cc2[c]cc(C3CC3)cc2o1 + [H]; 473.3
- C-H: CC(C)(C)c1cc2ccc(C3CC3)[c]c2o1 + [H]; 478.8
- C-H: CC(C)(C)c1[c]c2ccc(C3CC3)cc2o1 + [H]; 500.8

**CC(C)(C)c1cc2ccc(CO)cc2o1**

- C-C: [CH3] + C[C](C)c1cc2ccc(CO)cc2o1; 304.3
- C-O: [CH2]c1ccc2cc(C(C)(C)C)oc2c1 + [OH]; 337.5
- C-H: CC(C)(C)c1cc2ccc([CH]O)cc2o1 + [H]; 346.3
- C-C: CC(C)(C)c1cc2cc[c]cc2o1 + [CH2]O; 416.2
- C-H: [CH2]C(C)(C)c1cc2ccc(CO)cc2o1 + [H]; 430.3
- O-H: CC(C)(C)c1cc2ccc(C[O])cc2o1 + [H]; 438.7
- C-C: C[C](C)C + OCc1ccc2c[c]oc2c1; 461.4
- C-H: CC(C)(C)c1cc2[c]cc(CO)cc2o1 + [H]; 473.6
- C-H: CC(C)(C)c1cc2c[c]c(CO)cc2o1 + [H]; 476.0
- C-H: CC(C)(C)c1cc2ccc(CO)[c]c2o1 + [H]; 480.8
- C-H: CC(C)(C)c1[c]c2ccc(CO)cc2o1 + [H]; 501.3